## Calculated proton affinities (gas phase, 298.15 K, ±2 kJ/mol)

### NC(=O)c1coc(S)c1

ion formed,atom,proton affinity (kJ/mol)
NC(=[OH+])c1coc(S)c1,O,876
NC(=O)c1coc([SH2+])c1,S,752

### CC(=O)Oc1cscc1C#N

ion formed,atom,proton affinity (kJ/mol)
CC(=O)Oc1cscc1C#[NH+],N,826
CC(=[OH+])Oc1cscc1C#N,O,800

### CC(=O)NCC(=O)Nc1ccccc1

ion formed,atom,proton affinity (kJ/mol)
CC(=[OH+])NCC(=O)Nc1ccccc1,O,925
CC(=O)NCC(=[OH+])Nc1ccccc1,O,923

### CC(C)c1ccnc([N+](=O)[O-])n1

ion formed,atom,proton affinity (kJ/mol)
CC(C)c1ccnc([N+](=O)[O-])[nH+]1,N,871
CC(C)c1cc[nH+]c([N+](=O)[O-])n1,N,870

### CC(C)(C)CC=CC(=O)CCc1ccccc1

ion formed,atom,proton affinity (kJ/mol)
CC(C)(C)CC=CC(=[OH+])CCc1ccccc1,O,896

### CC(=O)Oc1cccc(CCl)c1

ion formed,atom,proton affinity (kJ/mol)
CC(=[OH+])Oc1cccc(CCl)c1,O,835

### FC(F)(F)C1CCN(c2ccccc2)C1

ion formed,atom,proton affinity (kJ/mol)
FC(F)(F)C1CC[NH+](c2ccccc2)C1,N,927

### CC(=O)NC1CCCCC1F

ion formed,atom,proton affinity (kJ/mol)
CC(=[OH+])NC1CCCCC1F,O,906